Bond lengths and angles (computed, gas phase, atoms numbered as in the SMILES, hydrogens last)

C/C(O)=C\c1ccc(C#N)cc1

| bond | length (Å) |
| --- | --- |
| C1-C2 | 1.489 |
| C2-O3 | 1.364 |
| C2=C4 | 1.343 |
| C4-C5 | 1.465 |
| C5:C6 | 1.400 |
| C6:C7 | 1.386 |
| C7:C8 | 1.395 |
| C8-C9 | 1.433 |
| C9#N10 | 1.159 |
| C8:C11 | 1.397 |
| C11:C12 | 1.384 |
| C12:C5 | 1.401 |
| C1-H13 | 1.089 |
| C1-H14 | 1.090 |
| C1-H15 | 1.085 |
| O3-H16 | 0.961 |
| C4-H17 | 1.086 |
| C6-H18 | 1.080 |
| C7-H19 | 1.080 |
| C11-H20 | 1.080 |
| C12-H21 | 1.082 |

| angle | value (degrees) |
| --- | --- |
| C1-C2-O3 | 110.2 |
| C1-C2-C4 | 128.0 |
| O3-C2-C4 | 121.7 |
| C2-C4-C5 | 127.1 |
| C4-C5-C6 | 123.1 |
| C4-C5-C12 | 118.8 |
| C6-C5-C12 | 118.0 |
| C5-C6-C7 | 121.1 |
| C6-C7-C8 | 120.0 |
| C7-C8-C9 | 120.1 |
| C7-C8-C11 | 119.8 |
| C9-C8-C11 | 120.1 |
| C8-C9-N10 | 179.9 |
| C8-C11-C12 | 119.7 |

O=[N+]([O-])O[C@H]1CCC[C@H]1C1CC1

| bond | length (Å) |
| --- | --- |
| O1=N2 | 1.200 |
| N2-O3 | 1.207 |
| N2-O4 | 1.396 |
| O4-C5 | 1.452 |
| C5-C6 | 1.518 |
| C6-C7 | 1.543 |
| C7-C8 | 1.546 |
| C8-C9 | 1.536 |
| C9-C10 | 1.501 |
| C10-C11 | 1.502 |
| C11-C12 | 1.505 |
| C9-C5 | 1.526 |
| C12-C10 | 1.502 |
| C5-H13 | 1.086 |
| C6-H14 | 1.087 |
| C6-H15 | 1.091 |
| C7-H16 | 1.088 |
| C7-H17 | 1.088 |
| C8-H18 | 1.088 |
| C8-H19 | 1.090 |
| C9-H20 | 1.096 |
| C10-H21 | 1.081 |
| C11-H22 | 1.081 |
| C11-H23 | 1.079 |
| C12-H24 | 1.079 |
| C12-H25 | 1.081 |

| angle | value (degrees) |
| --- | --- |
| O1-N2-O3 | 129.2 |
| O1-N2-O4 | 112.8 |
| O3-N2-O4 | 118.0 |
| N2-O4-C5 | 114.3 |
| O4-C5-C6 | 110.6 |
| O4-C5-C9 | 104.5 |
| C6-C5-C9 | 103.5 |
| C5-C6-C7 | 104.7 |
| C6-C7-C8 | 105.9 |
| C7-C8-C9 | 105.7 |
| C8-C9-C10 | 115.2 |
| C8-C9-C5 | 103.4 |
| C10-C9-C5 | 115.6 |
| C9-C10-C11 | 119.3 |

C[Si](C)(C)/C(=C(/Cl)S(N)(=O)=O)c1nnno1

| bond | length (Å) |
| --- | --- |
| C1-Si2 | 1.867 |
| Si2-C3 | 1.857 |
| Si2-C4 | 1.860 |
| Si2-C5 | 1.932 |
| C5=C6 | 1.339 |
| C6-Cl7 | 1.729 |
| C6-S8 | 1.781 |
| S8-N9 | 1.619 |
| S8=O10 | 1.423 |
| S8=O11 | 1.419 |
| C5-C12 | 1.472 |
| C12:N13 | 1.297 |
| N13:N14 | 1.380 |
| N14:N15 | 1.244 |
| N15:O16 | 1.432 |
| O16:C12 | 1.326 |
| C1-H17 | 1.092 |
| C1-H18 | 1.090 |
| C1-H19 | 1.091 |
| C3-H20 | 1.086 |
| C3-H21 | 1.091 |
| C3-H22 | 1.092 |
| C4-H23 | 1.092 |
| C4-H24 | 1.091 |
| C4-H25 | 1.086 |
| N9-H26 | 1.009 |
| N9-H27 | 1.009 |

| angle | value (degrees) |
| --- | --- |
| C1-Si2-C3 | 108.2 |
| C1-Si2-C4 | 107.9 |
| C1-Si2-C5 | 103.3 |
| C3-Si2-C4 | 115.7 |
| C3-Si2-C5 | 110.7 |
| C4-Si2-C5 | 110.2 |
| Si2-C5-C6 | 131.3 |
| Si2-C5-C12 | 113.2 |
| C6-C5-C12 | 115.5 |
| C5-C6-Cl7 | 123.2 |
| C5-C6-S8 | 125.0 |
| Cl7-C6-S8 | 111.7 |
| C6-S8-N9 | 105.9 |
| C6-S8-O10 | 106.5 |

O=C(Oc1nccn1CCCc1cncnc1)c1[nH]ncc1Cl

| bond | length (Å) |
| --- | --- |
| O1=C2 | 1.195 |
| C2-O3 | 1.379 |
| O3-C4 | 1.366 |
| C4:N5 | 1.300 |
| N5:C6 | 1.379 |
| C6:C7 | 1.366 |
| C7:N8 | 1.380 |
| N8-C9 | 1.452 |
| C9-C10 | 1.524 |
| C10-C11 | 1.533 |
| C11-C12 | 1.501 |
| C12:C13 | 1.389 |
| C13:N14 | 1.336 |
| N14:C15 | 1.334 |
| C15:N16 | 1.332 |
| N16:C17 | 1.333 |
| C2-C18 | 1.458 |
| C18:N19 | 1.358 |
| N19:N20 | 1.330 |
| N20:C21 | 1.334 |
| C21:C22 | 1.400 |
| C22-Cl23 | 1.702 |
| N8:C4 | 1.356 |
| C17:C12 | 1.392 |
| C22:C18 | 1.386 |
| C6-H24 | 1.075 |
| C7-H25 | 1.075 |
| C9-H26 | 1.089 |
| C9-H27 | 1.090 |
| C10-H28 | 1.092 |
| C10-H29 | 1.091 |
| C11-H30 | 1.091 |
| C11-H31 | 1.091 |
| C13-H32 | 1.083 |
| C15-H33 | 1.082 |
| C17-H34 | 1.085 |
| N19-H35 | 1.016 |
| C21-H36 | 1.075 |

| angle | value (degrees) |
| --- | --- |
| O1-C2-O3 | 123.5 |
| O1-C2-C18 | 126.9 |
| O3-C2-C18 | 109.6 |
| C2-O3-C4 | 115.9 |
| O3-C4-N5 | 124.5 |
| O3-C4-N8 | 121.2 |
| N5-C4-N8 | 114.2 |
| C4-N5-C6 | 103.9 |
| N5-C6-C7 | 110.7 |
| C6-C7-N8 | 105.9 |
| C7-N8-C9 | 127.1 |
| C7-N8-C4 | 105.3 |
| C9-N8-C4 | 127.6 |
| N8-C9-C10 | 112.2 |